Reaction energies (calculated, gas phase, 298.15 K, ±0.8 kcal/mol)

reaction	type	reaction enthalpy (kcal/mol)	ΔG (kcal/mol)
O=C(O)CC=C=CCC(=O)O = CC=C=CCC(=O)O + O=C=O	loss of carbon dioxide	-7.7	-19.4
O=C(O)CC=C=CCC(=O)O + Cl = O=C(O)CC=C(Cl)CCC(=O)O	addition of hydrogen chloride to the C=C bond	-28.7	-18.2
O=C(O)CC=C=CCC(=O)O + CN = CNC(=O)CC=C=CCC(=O)O + O	condensation of the acid with methylamine	-8.9	-8.4
O=C(O)CC=C=CCC(=O)O + O = O=C(O)CC=C(O)CCC(=O)O	addition of water to the C=C bond	-30.0	-17.4
O=C(O)CC=C=CCC(=O)O + Br = O=C(O)CC=C(Br)CCC(=O)O	addition of hydrogen bromide to the C=C bond	-29.9	-19.1
O=C(O)CC=C=CCC(=O)O + C = C=C=CCC(=O)O + CCC(=O)O	exchange of groups with methane	2.9	-0.4
O=C(O)CC=C=CCC(=O)O + C=CC=C = O=C(O)CC=C1CC=CCC1CC(=O)O	Diels-Alder reaction with 1,3-butadiene	-51.8	-37.2
O=C(O)CC=C=CCC(=O)O + CO = COC(=O)CC=C=CCC(=O)O + O	esterification with methanol	-6.0	-4.0
N#Cc1ccc2ccc(C#N)nc2c1 + C = C#N + Cc1ccc2ccc(C#N)nc2c1	exchange of groups with methane	6.0	5.2
N#Cc1ccc2ccc(C#N)nc2c1 + O = N#Cc1ccc2ccc(C(N)=O)cc2n1	addition of water to the C≡N bond	-19.4	-8.0
N#Cc1ccc2ccc(C#N)nc2c1 + ClCl = N#Cc1ccc2cc(Cl)c(C#N)nc2c1 + Cl	chlorination of the aromatic ring	-26.1	-25.5
N#Cc1ccc2ccc(C#N)nc2c1 + C = C#N + Cc1ccc2ccc(C#N)cc2n1	exchange of groups with methane	2.5	1.5
N#Cc1ccc2ccc(C#N)nc2c1 + O[N+](=O)[O-] = N#Cc1ccc2ccc(C#N)c([N+](=O)[O-])c2n1 + O	nitration of the aromatic ring with nitric acid	-18.1	-17.0
N#Cc1ccc2ccc(C#N)nc2c1 + O = N#Cc1ccc2ccc(C(N)=O)nc2c1	addition of water to the C≡N bond	-25.6	-14.1
N#Cc1ccc2ccc(C#N)nc2c1 + ClCl = N#Cc1ccc2cc(Cl)c(C#N)cc2n1 + Cl	chlorination of the aromatic ring	-26.5	-26.0
N#Cc1ccc2ccc(C#N)nc2c1 + O[N+](=O)[O-] = N#Cc1ccc2cc([N+](=O)[O-])c(C#N)nc2c1 + O	nitration of the aromatic ring with nitric acid	-20.5	-19.1
NCc1c(OCc2ncc(C(=O)O)nn2)cccc1C(F)F = NCc1c(OCc2nccnn2)cccc1C(F)F + O=C=O	loss of carbon dioxide	-8.0	-19.2
NCc1c(OCc2ncc(C(=O)O)nn2)cccc1C(F)F + C = CN + Cc1c(OCc2ncc(C(=O)O)nn2)cccc1C(F)F	exchange of groups with methane	3.9	1.3
NCc1c(OCc2ncc(C(=O)O)nn2)cccc1C(F)F + ClCl = NC(Cl)c1c(OCc2ncc(C(=O)O)nn2)cccc1C(F)F + Cl	chlorination of a saturated carbon	-31.9	-31.2
NCc1c(OCc2ncc(C(=O)O)nn2)cccc1C(F)F + O[N+](=O)[O-] = NCc1c(OCc2ncc(C(=O)O)nn2)cc([N+](=O)[O-])cc1C(F)F + O	nitration of the aromatic ring with nitric acid	-28.2	-26.8
NCc1c(OCc2ncc(C(=O)O)nn2)cccc1C(F)F + ClCl = NCc1c(OCc2ncc(C(=O)O)nn2)ccc(Cl)c1C(F)F + Cl	chlorination of the aromatic ring	-25.7	-24.7
NCc1c(OCc2ncc(C(=O)O)nn2)cccc1C(F)F + CN = CNC(=O)c1cnc(COc2cccc(C(F)F)c2CN)nn1 + O	condensation of the acid with methylamine	-13.4	-12.6
NCc1c(OCc2ncc(C(=O)O)nn2)cccc1C(F)F + CO = COC(=O)c1cnc(COc2cccc(C(F)F)c2CN)nn1 + O	esterification with methanol	-4.3	-3.2
NCc1c(OCc2ncc(C(=O)O)nn2)cccc1C(F)F + C = Cc1cccc(OCc2ncc(C(=O)O)nn2)c1CN + FCF	exchange of groups with methane	4.5	2.6
COC(=O)C1COC2CNCCC21 + ClCl = COC(=O)C1COC2CNCCC21Cl + Cl	chlorination of a saturated carbon	-29.9	-29.0
COC(=O)C1COC2CNCCC21 + ClCl = COC(=O)C1COC2(Cl)CNCCC12 + Cl	chlorination of a saturated carbon	-36.0	-35.0
COC(=O)C1COC2CNCCC21 + O = CO + O=C(O)C1COC2CNCCC21	hydrolysis of the C(=O)-O bond	5.1	3.8
COC(=O)C1COC2CNCCC21 + C = CC1COC2CNCCC12 + COC=O	exchange of groups with methane	9.2	7.0
CCc1cccc2ccc(SC)cc12 + ClCl = CCc1cccc2c(Cl)cc(SC)cc12 + Cl	chlorination of the aromatic ring	-27.9	-27.7
CCc1cccc2ccc(SC)cc12 + ClCl = CSc1ccc2cccc(CCCl)c2c1 + Cl	chlorination of a saturated carbon	-29.2	-28.6
CCc1cccc2ccc(SC)cc12 + O[N+](=O)[O-] = CCc1cc([N+](=O)[O-])cc2ccc(SC)cc12 + O	nitration of the aromatic ring with nitric acid	-30.4	-29.1
CCc1cccc2ccc(SC)cc12 + ClCl = CCc1cccc2ccc(SCCl)cc12 + Cl	chlorination of a saturated carbon	-26.6	-25.8
CCc1cccc2ccc(SC)cc12 + ClCl = CCc1cccc2ccc(SC)c(Cl)c12 + Cl	chlorination of the aromatic ring	-19.4	-18.7
CCc1cccc2ccc(SC)cc12 + O[N+](=O)[O-] = CCc1cccc2cc([N+](=O)[O-])c(SC)cc12 + O	nitration of the aromatic ring with nitric acid	-24.9	-23.6
CCc1cccc2ccc(SC)cc12 + OO = CCc1cccc2ccc(S(C)=O)cc12 + O	oxidation of the sulfur atom with hydrogen peroxide	-50.8	-49.5
CCc1cccc2ccc(SC)cc12 + C = CC + CSc1ccc2cccc(C)c2c1	exchange of groups with methane	3.4	1.9